Heats of reaction (calculated, isolated molecules, 298.15 K, from a machine-learned potential, ±2 kJ/mol):

reaction: type; ΔH (kJ/mol)
CC(O)(C#N)C1CC1 ⇌ CC(C#N)=C1CC1 + water, O: loss of water; 73
CC(O)(C#N)C1CC1 + methane, C ⇌ acetonitrile, CC#N + CC(O)C1CC1: exchange of groups with methane; 7
CC(O)(C#N)C1CC1 + chlorine, ClCl ⇌ CC(O)(C#N)C1(Cl)CC1 + hydrogen chloride, Cl: chlorination of a saturated carbon; -112
CC(O)(C#N)C1CC1 + methane, C ⇌ CC(O)C#N + methylcyclopropane, CC1CC1: exchange of groups with methane; 35
CC(O)(C#N)C1CC1 + hydrogen, [H][H] ⇌ CC(C)C(C)(O)C#N: opening of the three-membered ring with hydrogen; -154
CC(O)(C#N)C1CC1 + water, O ⇌ CC(O)(C(N)=O)C1CC1: addition of water to the C≡N bond; -89
CC(O)(C#N)C1CC1 ⇌ C=C(C#N)C1CC1 + water, O: loss of water; 46
CC(O)(C#N)C1CC1 + chlorine, ClCl ⇌ CC(O)(C#N)C1CC1Cl + hydrogen chloride, Cl: chlorination of a saturated carbon; -113